Computed tautomers (isolated molecules, 298.15 K, machine-learned potential, ±3 kJ/mol):

{"tautomer_a": "C=C(O)Oc1cccc(C(=O)CO)c1", "tautomer_b": "CC(=O)Oc1cccc(C(=O)CO)c1", "delta_h_a_to_b_kj_per_mol": -103.6, "delta_g_a_to_b_kj_per_mol": -105.6, "b_at_equilibrium": ">99"}
{"tautomer_a": "C=C(O)Oc1cccc(C(O)=CO)c1", "tautomer_b": "CC(=O)Oc1cccc(C(=O)CO)c1", "delta_h_a_to_b_kj_per_mol": -143.7, "delta_g_a_to_b_kj_per_mol": -144.2, "b_at_equilibrium": ">99"}
{"tautomer_a": "C=C(O)Oc1cccc(C(O)C=O)c1", "tautomer_b": "CC(=O)Oc1cccc(C(=O)CO)c1", "delta_h_a_to_b_kj_per_mol": -129.1, "delta_g_a_to_b_kj_per_mol": -131.6, "b_at_equilibrium": ">99"}
{"tautomer_a": "CC(=O)Oc1cccc(C(O)=CO)c1", "tautomer_b": "CC(=O)Oc1cccc(C(=O)CO)c1", "delta_h_a_to_b_kj_per_mol": -37.8, "delta_g_a_to_b_kj_per_mol": -37.8, "b_at_equilibrium": ">99"}